**Reaction enthalpies from bond strengths (calculated, isolated molecules, 298.15 K, bond dissociation enthalpies in kcal/mol, from a machine-learned potential, ±0.5 kcal/mol)**

NCCNC(=O)C(N)N + O (water) → NC(N)C(=O)O + NCCN; broken C-N in NCCNC(=O)C(N)N 98.6, O-H in O (water) 118.6; formed C-O in NC(N)C(=O)O 109.6, N-H in NCCN 99.4; ΔH 217.2 - 209.0 = 8.2 kcal/mol

NCCNC(=O)C(N)[N+](=O)[O-] + [H][H] (hydrogen) → NC[N+](=O)[O-] + NCCNC=O; broken C-C in NCCNC(=O)C(N)[N+](=O)[O-] 70.4, H-H in [H][H] (hydrogen) 104.1; formed C-H in NC[N+](=O)[O-] 83.3, C-H in NCCNC=O 94.1; ΔH 174.5 - 177.4 = -2.9 kcal/mol